Calculated vibrations (isolated molecules, harmonic):

CN(C)C(=O)Cc1ccncc1, C9H12N2O:

Vibrational wavenumbers, cm⁻¹: 28, 48, 76, 86, 123, 140, 213, 227, 295, 348, 385, 416, 458, 482, 536, 608, 678, 717, 736, 783, 822, 869, 895, 955, 983, 1004, 1008, 1010, 1085, 1094, 1106, 1130, 1143, 1177, 1226, 1233, 1244, 1264, 1304, 1321, 1372, 1438, 1442, 1450, 1474, 1492, 1496, 1506, 1515, 1531, 1551, 1609, 1646, 1719, 3022, 3026, 3070, 3093, 3098, 3123, 3168, 3173, 3174, 3178, 3186, 3192
Zero-point energy: 526 kJ/mol
Entropy at 298.15 K (vibrations below 60 cm^-1 counted as 60): 452.6 J/(mol K)
Rotational constants (GHz): 1.836, 0.579, 0.548

C[Si](C)(C)CC(=O)NCc1ccc([N+](=O)[O-])cc1, C12H18N2O3Si:

Vibrational wavenumbers, cm⁻¹: 15, 21, 28, 51, 66, 73, 100, 117, 140, 158, 170, 177, 183, 188, 217, 219, 223, 269, 273, 320, 362, 400, 418, 439, 457, 528, 537, 577, 639, 641, 649, 677, 680, 692, 706, 714, 718, 738, 771, 804, 816, 820, 855, 861, 870, 874, 877, 890, 896, 986, 1006, 1025, 1036, 1060, 1122, 1132, 1133, 1163, 1198, 1234, 1257, 1289, 1291, 1297, 1298, 1337, 1350, 1384, 1387, 1450, 1454, 1456, 1457, 1460, 1469, 1472, 1475, 1480, 1532, 1538, 1584, 1648, 1654, 1728, 3020, 3028, 3030, 3047, 3076, 3100, 3108, 3111, 3112, 3113, 3115, 3120, 3138, 3178, 3203, 3233, 3235, 3634
Zero-point energy: 756 kJ/mol
Entropy at 298.15 K (vibrations below 60 cm^-1 counted as 60): 614.6 J/(mol K)
Rotational constants (GHz): 0.567, 0.224, 0.190

CCc1ccc(CO)[nH]1, C7H11NO:

Vibrational wavenumbers, cm⁻¹: 37, 68, 114, 145, 207, 277, 328, 344, 411, 444, 503, 606, 658, 677, 748, 785, 789, 848, 956, 969, 1002, 1020, 1041, 1062, 1081, 1095, 1193, 1213, 1261, 1295, 1304, 1352, 1364, 1415, 1421, 1457, 1468, 1493, 1506, 1510, 1513, 1564, 1641, 3031, 3039, 3041, 3090, 3092, 3116, 3125, 3240, 3255, 3665, 3829
Zero-point energy: 453 kJ/mol
Entropy at 298.15 K (vibrations below 60 cm^-1 counted as 60): 400.5 J/(mol K)
Rotational constants (GHz): 3.222, 0.959, 0.805

CC(=O)NCOCS(C)(=O)=O, C5H11NO4S:

Vibrational wavenumbers, cm⁻¹: 32, 55, 64, 90, 116, 145, 184, 211, 231, 296, 321, 356, 392, 412, 455, 514, 522, 590, 616, 645, 703, 787, 886, 926, 956, 973, 995, 1009, 1067, 1111, 1149, 1161, 1186, 1270, 1288, 1328, 1344, 1357, 1376, 1402, 1432, 1458, 1467, 1477, 1482, 1494, 1503, 1555, 1762, 3048, 3053, 3064, 3091, 3118, 3129, 3157, 3172, 3177, 3179, 3624
Zero-point energy: 460 kJ/mol
Entropy at 298.15 K (vibrations below 60 cm^-1 counted as 60): 468.2 J/(mol K)
Rotational constants (GHz): 1.560, 0.694, 0.598

Cc1cnc(C(=O)[C@H](C#N)NC(F)(F)F)nn1, C8H6F3N5O:

Vibrational wavenumbers, cm⁻¹: 20, 36, 43, 54, 59, 82, 101, 116, 162, 235, 249, 276, 291, 359, 380, 407, 424, 431, 474, 482, 526, 573, 625, 642, 652, 678, 696, 743, 813, 840, 867, 933, 958, 979, 1000, 1031, 1070, 1081, 1114, 1146, 1183, 1239, 1268, 1276, 1326, 1341, 1358, 1368, 1419, 1444, 1481, 1493, 1539, 1569, 1606, 1797, 2296, 3051, 3108, 3120, 3163, 3171, 3523
Zero-point energy: 393 kJ/mol
Entropy at 298.15 K (vibrations below 60 cm^-1 counted as 60): 537.0 J/(mol K)
Rotational constants (GHz): 0.969, 0.242, 0.233

CC(C)[C@]1(Sc2cnco2)C[C@H]1C(C)(C)C, C13H21NOS:

Vibrational wavenumbers, cm⁻¹: 24, 49, 63, 72, 86, 129, 133, 192, 222, 226, 235, 241, 267, 268, 275, 288, 300, 313, 344, 357, 375, 387, 455, 481, 509, 522, 558, 606, 656, 673, 719, 825, 854, 856, 866, 907, 924, 930, 943, 944, 952, 960, 961, 967, 976, 1033, 1043, 1057, 1074, 1089, 1106, 1136, 1145, 1159, 1160, 1191, 1228, 1248, 1252, 1260, 1262, 1316, 1332, 1348, 1375, 1397, 1398, 1402, 1413, 1420, 1433, 1485, 1488, 1490, 1491, 1498, 1499, 1507, 1510, 1513, 1516, 1520, 1528, 1586, 3009, 3022, 3024, 3029, 3035, 3036, 3095, 3100, 3101, 3104, 3106, 3109, 3110, 3111, 3113, 3118, 3129, 3137, 3220, 3275, 3279
Zero-point energy: 838 kJ/mol
Entropy at 298.15 K (vibrations below 60 cm^-1 counted as 60): 556.1 J/(mol K)
Rotational constants (GHz): 0.663, 0.384, 0.290